**Conformers, calculated (gas phase, atoms numbered as in the SMILES, hydrogens last, ±0.4 kJ/mol)**

CCCC(=O)O[C@H](C)Cc1ccc(N)cc1:

{"conformer": "1", "shape": "C1-C2-C3-C4 -63°; C2-C3-C4-O5 -59°; C3-C4-O6-C7 -174°; C4-O6-C7-C8 -90°; O6-C7-C9-C10 -59°", "energy_above_the_lowest_kj_per_mol": 0.0}
{"conformer": "2", "shape": "C1-C2-C3-C4 -67°; C2-C3-C4-O5 -25°; C3-C4-O6-C7 -176°; C4-O6-C7-C8 -126°; O6-C7-C9-C10 -56°", "energy_above_the_lowest_kj_per_mol": 0.2}
{"conformer": "3", "shape": "C1-C2-C3-C4 68°; C2-C3-C4-O5 22°; C3-C4-O6-C7 -178°; C4-O6-C7-C8 -157°; O6-C7-C9-C10 -172°", "energy_above_the_lowest_kj_per_mol": 1.2}
{"conformer": "4", "shape": "C1-C2-C3-C4 -180°; C2-C3-C4-O5 -2°; C3-C4-O6-C7 -179°; C4-O6-C7-C8 -157°; O6-C7-C9-C10 -172°", "energy_above_the_lowest_kj_per_mol": 2.0}

CC(C)c1c(O)cccc1[C@H](NN)N[C@H]1CC[C@H](/C=N/O)[C@@H](C)C1:

{"conformer": "1", "shape": "C1-C2-C4-C5 62°; C4-C5-O6-H32 -180°; C9-C10-C11-N12 -124°; C10-C11-N12-N13 64°; C11-N12-N13-H38 -83°; N14 on C15 equatorial; C19 on C18 equatorial; C23 on C22 equatorial", "energy_above_the_lowest_kj_per_mol": 0.0}
{"conformer": "2", "shape": "C1-C2-C4-C5 66°; C4-C5-O6-H32 180°; C9-C10-C11-N12 -118°; C10-C11-N12-N13 165°; C11-N12-N13-H38 156°", "energy_above_the_lowest_kj_per_mol": 25.7}